Relaxed molecules, computed positions (bohr). Atoms in the order of the SMILES, hydrogens last

FC(F)(F)Oc1ncccc1CCl

atom x y z
F1 -0.533 -2.318 -6.747
C2 0.358 -2.716 -4.444
F3 -0.573 -4.876 -3.601
F4 2.848 -2.914 -4.594
O5 -0.388 -0.696 -3.032
C6 0.263 -0.551 -0.517
N7 1.607 -2.359 0.505
C8 2.189 -2.117 2.960
C9 1.450 -0.072 4.409
C10 0.025 1.817 3.258
C11 -0.612 1.613 0.729
C12 -2.169 3.554 -0.589
Cl13 -5.433 2.639 -0.653
H14 3.295 -3.636 3.760
H15 1.967 0.042 6.377
H16 -0.603 3.446 4.323
H17 -1.600 3.796 -2.543
H18 -2.086 5.352 0.394

Bonds of each atom but hydrogen, with their lengths:
F1: C2 2.501
C2: F1 2.501, F3 2.499, F4 2.502, O5 2.575
F3: C2 2.499
F4: C2 2.502
O5: C2 2.575, C6 2.602
C6: O5 2.602, N7 2.474, C11 2.646
N7: C6 2.474, C8 2.535
C8: N7 2.535, C9 2.613, H14 2.042
C9: C8 2.613, C10 2.631, H15 2.038
C10: C9 2.631, C11 2.616, H16 2.045
C11: C6 2.646, C10 2.616, C12 2.816
C12: C11 2.816, Cl13 3.390, H17 2.049, H18 2.051
Cl13: C12 3.390

Aromatic bonds: C6:N7, C6:C11, N7:C8, C8:C9, C9:C10, C10:C11

c1ccc(OC2CCC2)cc1

atom x y z
C1 -2.069 5.950 2.710
C2 0.561 5.867 2.825
C3 1.860 3.720 2.079
C4 0.531 1.617 1.200
O5 1.969 -0.402 0.510
C6 0.701 -2.590 -0.328
C7 -0.408 -2.639 -3.021
C8 0.635 -5.358 -3.254
C9 2.483 -4.738 -1.078
C10 -2.094 1.678 1.073
C11 -3.375 3.853 1.834
H12 -3.079 7.624 3.290
H13 1.607 7.486 3.505
H14 3.898 3.626 2.163
H15 -0.680 -3.196 1.083
H16 -2.426 -2.334 -3.265
H17 0.639 -1.333 -4.217
H18 -0.764 -6.755 -2.688
H19 1.447 -5.912 -5.055
H20 2.897 -6.181 0.323
H21 4.235 -3.944 -1.802
H22 -3.151 0.077 0.382
H23 -5.416 3.889 1.733

Bonds of each atom but hydrogen, with their lengths:
C1: C2 2.634, C11 2.621, H12 2.039
C2: C1 2.634, C3 2.618, H13 2.044
C3: C2 2.618, C4 2.638, H14 2.042
C4: C3 2.638, O5 2.573, C10 2.629
O5: C4 2.573, C6 2.664
C6: O5 2.664, C7 2.913, C9 2.890, H15 2.065
C7: C6 2.913, C8 2.921, H16 2.055, H17 2.057
C8: C7 2.921, C9 2.921, H18 2.056, H19 2.052
C9: C6 2.890, C8 2.921, H20 2.053, H21 2.055
C10: C4 2.629, C11 2.636, H22 2.039
C11: C1 2.621, C10 2.636, H23 2.044

Aromatic bonds: C1:C2, C1:C11, C2:C3, C3:C4, C4:C10, C10:C11

CC(C)(C)C/C(Br)=N\O

atom x y z
C1 -0.367 2.268 -2.617
C2 -0.930 0.752 -0.227
C3 -3.773 0.796 0.265
C4 0.444 1.944 2.011
C5 -0.170 -2.049 -0.532
C6 2.585 -2.547 -0.927
Br7 3.840 -2.526 -4.276
N8 4.254 -3.101 0.712
O9 3.214 -3.156 3.157
H10 -1.101 4.184 -2.408
H11 1.654 2.401 -2.979
H12 -1.257 1.416 -4.269
H13 -4.423 2.734 0.520
H14 -4.247 -0.266 1.968
H15 -4.812 -0.023 -1.316
H16 0.036 0.932 3.758
H17 -0.156 3.903 2.233
H18 2.484 1.929 1.732
H19 -0.716 -3.067 1.175
H20 -1.200 -2.853 -2.124
H21 4.644 -3.672 4.147

Bonds of each atom but hydrogen, with their lengths:
C1: C2 2.886, H10 2.062, H11 2.057, H12 2.061
C2: C1 2.886, C3 2.886, C4 2.884, C5 2.918
C3: C2 2.886, H13 2.060, H14 2.062, H15 2.062
C4: C2 2.884, H16 2.060, H17 2.061, H18 2.059
C5: C2 2.918, C6 2.827, H19 2.061, H20 2.060
C6: C5 2.827, Br7 3.576, N8 2.404
Br7: C6 3.576
N8: C6 2.404, O9 2.658
O9: N8 2.658, H21 1.814

Double bond: C6=N8

FCc1ccc(C2CC2)[nH]1

atom x y z
F1 -4.461 1.783 -5.223
C2 -1.914 2.499 -5.301
C3 -0.675 2.081 -2.840
C4 0.272 3.773 -1.112
C5 1.265 2.360 0.942
C6 0.885 -0.160 0.420
C7 1.496 -2.455 1.872
C8 -0.562 -3.758 3.364
C9 1.491 -2.333 4.706
N10 -0.267 -0.300 -1.894
H11 -1.054 1.384 -6.806
H12 -1.836 4.491 -5.798
H13 0.253 5.797 -1.321
H14 2.174 3.091 2.608
H15 2.897 -3.688 1.035
H16 -2.415 -2.907 3.313
H17 -0.533 -5.796 3.448
H18 2.911 -3.405 5.701
H19 0.992 -0.549 5.555
H20 -0.923 -1.903 -2.670

Bonds of each atom but hydrogen, with their lengths:
F1: C2 2.647
C2: F1 2.647, C3 2.787, H11 2.061, H12 2.055
C3: C2 2.787, C4 2.597, N10 2.594
C4: C3 2.597, C5 2.684, H13 2.035
C5: C4 2.684, C6 2.601, H14 2.034
C6: C5 2.601, C7 2.784, N10 2.589
C7: C6 2.784, C8 2.856, C9 2.837, H15 2.045
C8: C7 2.856, C9 2.837, H16 2.040, H17 2.040
C9: C7 2.837, C8 2.837, H18 2.039, H19 2.038
N10: C3 2.594, C6 2.589, H20 1.898

Aromatic bonds: C3:C4, C3:N10, C4:C5, C5:C6, C6:N10

CN(C)[C@H]1C(=O)NC(=O)[C@H]1C(F)(F)F

atom x y z
C1 2.509 -3.289 -2.295
N2 0.560 -1.988 -0.845
C3 -1.707 -1.658 -2.377
C4 1.519 0.323 0.285
C5 1.431 2.547 -1.578
O6 2.693 2.826 -3.450
N7 -0.531 4.109 -0.830
C8 -1.699 3.403 1.408
O9 -3.580 4.332 2.267
C10 -0.031 1.336 2.527
C11 -1.394 -0.557 4.180
F12 -3.384 -1.620 3.071
F13 0.182 -2.397 4.885
F14 -2.220 0.566 6.284
H15 1.761 -5.108 -2.901
H16 3.110 -2.226 -3.967
H17 4.144 -3.629 -1.096
H18 -1.345 -0.598 -4.123
H19 -2.415 -3.519 -2.887
H20 -3.181 -0.708 -1.307
H21 3.466 -0.018 0.839
H22 -1.162 5.560 -1.892
H23 1.268 2.312 3.800

Bonds of each atom but hydrogen, with their lengths:
C1: N2 2.756, H15 2.058, H16 2.070, H17 2.056
N2: C1 2.756, C3 2.756, C4 2.745
C3: N2 2.756, H18 2.074, H19 2.055, H20 2.054
C4: N2 2.745, C5 2.903, C10 2.908, H21 2.053
C5: C4 2.903, O6 2.275, N7 2.617
O6: C5 2.275
N7: C5 2.617, C8 2.621, H22 1.906
C8: N7 2.621, O9 2.267, C10 2.882
O9: C8 2.267
C10: C4 2.908, C8 2.882, C11 2.859, H23 2.064
C11: C10 2.859, F12 2.514, F13 2.523, F14 2.524
F12: C11 2.514
F13: C11 2.523
F14: C11 2.524

Double bonds: C5=O6, C8=O9

COCN(C=O)COC(C)=O

atom x y z
C1 -0.499 -3.617 -3.056
O2 -0.890 -2.357 -0.731
C3 -2.698 -0.415 -0.994
N4 -2.655 1.155 1.201
C5 -3.985 0.421 3.305
O6 -3.867 1.431 5.348
C7 -0.795 3.107 1.432
O8 1.668 2.100 1.920
C9 3.059 1.511 -0.137
C10 5.447 0.204 0.620
O11 2.424 1.977 -2.273
H12 -2.253 -4.453 -3.760
H13 0.253 -2.314 -4.471
H14 0.863 -5.111 -2.709
H15 -2.260 0.738 -2.650
H16 -4.587 -1.236 -1.202
H17 -5.241 -1.187 2.910
H18 -0.734 4.221 -0.290
H19 -1.265 4.238 3.072
H20 6.695 0.053 -0.998
H21 6.359 1.215 2.157
H22 4.956 -1.675 1.306

Bonds of each atom but hydrogen, with their lengths:
C1: O2 2.673, H12 2.067, H13 2.065, H14 2.051
O2: C1 2.673, C3 2.666
C3: O2 2.666, N4 2.699, H15 2.065, H16 2.070
N4: C3 2.699, C5 2.595, C7 2.706
C5: N4 2.595, O6 2.282, H17 2.078
O6: C5 2.282
C7: N4 2.706, O8 2.705, H18 2.052, H19 2.047
O8: C7 2.705, C9 2.552
C9: O8 2.552, C10 2.826, O11 2.277
C10: C9 2.826, H20 2.049, H21 2.053, H22 2.060
O11: C9 2.277

Double bonds: C5=O6, C9=O11